Calculated bond lengths and angles of Nc1ccc(C[C@H](C=O)N=O)cc1 (gas phase, atoms numbered as in the SMILES, hydrogens last):

| bond | length (Å) |
| --- | --- |
| N1-C2 | 1.397 |
| C2:C3 | 1.396 |
| C3:C4 | 1.388 |
| C4:C5 | 1.394 |
| C5-C6 | 1.505 |
| C6-C7 | 1.516 |
| C7-C8 | 1.524 |
| C8=O9 | 1.202 |
| C7-N10 | 1.500 |
| N10=O11 | 1.207 |
| C5:C12 | 1.394 |
| C12:C13 | 1.388 |
| C13:C2 | 1.396 |
| N1-H14 | 1.006 |
| N1-H15 | 1.006 |
| C3-H16 | 1.082 |
| C4-H17 | 1.082 |
| C6-H18 | 1.089 |
| C6-H19 | 1.091 |
| C7-H20 | 1.094 |
| C8-H21 | 1.103 |
| C12-H22 | 1.083 |
| C13-H23 | 1.082 |

| angle | value (degrees) |
| --- | --- |
| N1-C2-C3 | 120.7 |
| N1-C2-C13 | 120.7 |
| C3-C2-C13 | 118.6 |
| C2-C3-C4 | 120.6 |
| C3-C4-C5 | 121.2 |
| C4-C5-C6 | 121.4 |
| C4-C5-C12 | 117.9 |
| C6-C5-C12 | 120.7 |
| C5-C6-C7 | 112.0 |
| C6-C7-C8 | 113.8 |
| C6-C7-N10 | 110.4 |
| C8-C7-N10 | 106.0 |
| C7-C8-O9 | 123.4 |
| C7-N10-O11 | 112.6 |